Computed positions (Å), displacements from the relaxed shape (Å), forces (eV/Å, ±0.009) and work on the way back, half of force times distance (eV), distorted molecules. Atoms in the order of the SMILES, hydrogens last

C=CO[C@H](/C=C/CN)C(N)=O

atom x y z dx dy dz Fx Fy Fz work
C1 1.950 -1.202 1.254 -0.217 0.092 -0.025 8.974 -0.959 3.523 1.062
C2 2.216 0.174 1.406 0.062 0.137 0.124 -25.823 -18.013 -2.037 2.161
O3 1.076 0.626 0.843 -0.005 -0.235 -0.280 -1.010 7.149 -0.755 0.732
C4 -0.241 0.154 0.968 -0.036 -0.107 -0.155 0.545 3.469 3.629 0.477
C5 -0.725 -0.376 -0.250 -0.102 -0.102 -0.033 -0.163 -0.552 -4.723 -0.114
C6 -0.030 -0.155 -1.452 -0.141 0.031 -0.130 4.875 3.111 10.416 0.973
C7 -0.205 -0.668 -2.649 0.103 0.023 0.027 -4.526 -7.946 -0.608 0.333
N8 -1.623 -1.460 -2.544 -0.014 -0.132 0.244 7.194 16.996 -14.611 2.955
C9 -1.261 1.360 1.465 -0.020 0.073 -0.118 -5.611 -11.393 -0.095 0.354
N10 -0.850 2.495 1.652 -0.078 -0.033 -0.167 5.067 3.280 -0.837 0.182
O11 -2.425 0.830 1.805 -0.021 -0.125 0.099 3.991 2.832 -1.656 0.301
H12 2.995 -1.776 1.520 -0.113 0.018 0.080 -2.338 0.816 -0.466 -0.121
H13 1.219 -1.969 1.221 -0.070 -0.073 0.115 -1.330 0.644 -0.457 0.003
H14 2.938 0.515 1.396 -0.114 -0.106 -0.021 21.323 11.282 -0.151 1.812
H15 -0.274 -0.316 1.944 -0.045 0.221 0.073 -0.315 -1.486 -0.343 0.170
H16 -1.753 -0.783 -0.326 -0.145 -0.061 -0.100 1.030 0.332 0.462 0.108
H17 1.198 0.255 -1.317 0.109 -0.024 -0.046 -3.743 -0.710 -0.107 0.193
H18 -0.291 -0.012 -3.337 -0.015 -0.154 0.044 -1.207 4.527 -4.982 0.449
H19 0.650 -1.190 -2.943 0.203 0.208 0.086 1.002 -1.805 -0.474 0.106
H20 -2.140 -0.666 -2.600 0.201 0.021 -0.091 -2.910 1.260 0.507 0.302
H21 -1.712 -2.113 -2.113 -0.045 0.012 0.055 -2.400 -16.724 11.972 -0.283
H22 -1.419 3.100 2.044 -0.001 -0.134 -0.075 -3.337 3.662 2.341 0.331
H23 0.122 2.605 1.836 -0.081 -0.122 0.116 0.711 0.225 -0.547 0.074

Sum of the work: 12.559 eV. Energy above the relaxed shape: 11.791 eV

O=CCOC[SiH3]

atom x y z dx dy dz Fx Fy Fz work
O1 1.338 1.800 -3.027 0.034 0.018 0.028 0.291 -0.059 -1.003 0.010
C2 0.774 1.591 -1.998 -0.021 -0.011 -0.020 0.171 -0.029 1.217 0.014
C3 0.627 0.260 -1.332 -0.026 0.027 0.029 1.668 -1.974 -1.991 0.077
O4 0.033 0.400 -0.109 0.026 0.025 0.013 -0.790 -0.633 0.688 0.014
C5 -0.171 -0.879 0.516 -0.012 -0.008 -0.026 1.349 0.395 1.264 0.026
Si6 -1.041 -0.547 2.185 -0.010 0.012 0.004 0.369 -0.841 -0.015 0.007
H7 0.388 2.384 -1.368 -0.009 -0.047 0.001 -0.414 0.734 0.156 0.015
H8 1.666 -0.234 -1.248 0.016 -0.025 -0.001 -1.161 0.765 -0.045 0.019
H9 0.092 -0.422 -2.063 0.013 -0.016 -0.020 0.111 0.558 0.855 0.012
H10 -0.743 -1.561 -0.097 0.002 -0.002 -0.017 -0.211 -0.107 -0.423 -0.003
H11 0.847 -1.366 0.716 0.032 -0.020 0.005 -1.192 0.520 -0.305 0.025
H12 -0.214 0.343 3.024 0.016 -0.018 0.019 -0.031 -0.018 -0.081 0.001
H13 -2.354 0.057 1.945 0.010 0.038 0.006 -0.146 0.034 0.006 0.000
H14 -1.178 -1.889 2.885 -0.006 -0.035 0.008 -0.014 0.654 -0.324 0.013

Sum of the work: 0.229 eV. Energy above the relaxed shape: 0.235 eV

C=C[C@H](C#N)S/C=C\Oc1ccccc1

atom x y z dx dy dz Fx Fy Fz work
C1 1.768 -1.365 0.821 0.000 0.051 -0.065 -2.285 -3.682 2.524 0.176
C2 1.010 -1.185 1.950 0.000 -0.086 0.016 2.004 4.651 -1.808 0.214
C3 0.125 -2.058 2.679 0.047 -0.017 0.048 -1.566 1.066 0.053 0.045
C4 0.198 -3.380 2.272 0.003 0.037 0.121 1.299 -11.083 -5.553 0.539
N5 0.344 -4.518 1.691 0.061 -0.028 -0.038 -1.142 8.325 4.405 0.235
S6 -1.707 -1.492 2.509 -0.040 -0.018 0.011 0.700 -0.025 0.507 0.011
C7 -1.923 -1.682 0.815 -0.018 -0.004 0.043 1.386 4.225 -2.920 0.084
C8 -1.646 -0.664 -0.169 0.039 0.043 -0.051 -0.410 -1.838 8.074 0.253
O9 -1.287 0.591 0.271 0.021 0.049 0.032 -0.199 -2.036 -1.224 0.072
C10 -0.601 1.288 -0.680 0.027 0.001 0.019 -0.267 0.455 0.160 0.002
C11 0.209 0.733 -1.656 -0.005 0.023 -0.016 0.321 -3.107 0.692 0.042
C12 0.881 1.478 -2.553 -0.015 -0.057 -0.022 -0.810 4.865 1.459 0.149
C13 0.763 2.971 -2.435 0.014 0.057 0.037 -0.025 -2.886 -1.381 0.108
C14 -0.103 3.517 -1.522 -0.013 0.041 -0.011 0.052 -1.228 0.555 0.029
C15 -0.751 2.618 -0.615 0.032 -0.048 0.007 -1.387 4.702 1.202 0.131
H16 2.392 -0.657 0.398 -0.007 0.015 -0.024 0.809 1.384 -0.633 -0.015
H17 1.811 -2.433 0.485 0.029 -0.014 0.005 0.158 1.111 -0.175 0.006
H18 0.979 -0.073 2.294 -0.016 0.018 -0.031 -0.053 -2.085 -0.237 0.015
H19 0.300 -2.034 3.721 0.040 -0.002 0.014 0.045 0.430 1.251 -0.009
H20 -2.244 -2.566 0.381 0.015 0.067 -0.033 -0.610 -1.769 -0.391 0.057
H21 -1.831 -0.925 -1.119 0.016 -0.059 0.059 -0.366 -0.080 -3.615 0.107
H22 0.399 -0.367 -1.595 0.042 -0.006 0.068 -0.311 0.988 -0.269 0.019
H23 1.556 1.075 -3.216 0.002 -0.016 0.048 1.198 -0.833 -1.420 0.026
H24 1.247 3.536 -3.217 -0.038 -0.012 -0.055 0.126 0.284 0.208 0.010
H25 -0.276 4.587 -1.476 -0.068 0.039 -0.020 0.022 -0.212 0.113 0.006
H26 -1.430 3.155 0.185 0.011 0.075 0.058 1.311 -1.627 -1.576 0.100

Sum of the work: 2.410 eV. Energy above the relaxed shape: 2.530 eV